Proton affinities, calculated (gas phase, 298.15 K, ±0.02 eV)

N#CC1CCC(N)C(C2CC2)C1

ion formed: atom, proton affinity (eV)
N#CC1CCC([NH3+])C(C2CC2)C1: N, 9.656
[NH+]#CC1CCC(N)C(C2CC2)C1: N, 8.490

CC(C)CC(O)CC(C)(C)C

CC(C)CC([OH2+])CC(C)(C)C: O, 8.655

O=CC=CC(O)C1CC1

OC(C=CC=[OH+])C1CC1: O, 8.779

Nc1ccc(NC(=S)NCCl)cc1

Nc1ccc(NC(=[SH+])NCCl)cc1: S, 9.670
[NH3+]c1ccc(NC(=S)NCCl)cc1: N, 9.086

O=[N+]([O-])c1cnsc1

O=[N+]([O-])c1c[nH+]sc1: N, 8.446

CC(C)(C)C1CCC(N)CC1

CC(C)(C)C1CCC([NH3+])CC1: N, 9.728